Electron affinities of radicals (computed, gas phase, 298.15 K, ±2 kJ/mol)

radical	anion	electron affinity (kJ/mol)
COC(=O)c1cccc(C([NH])=O)n1	COC(=O)c1cccc(C([NH-])=O)n1	300
[CH2]C(=O)CC1NC1C	[CH2-]C(=O)CC1NC1C	186
CC(=O)[CH]C1NC1C	CC(=O)[CH-]C1NC1C	168
CC(=O)CC1[N]C1C	CC(=O)CC1[N-]C1C	139
[O]C(=O)CC=CC(=O)CF	O=C([O-])CC=CC(=O)CF	384
O=C(O)[CH]C=CC(=O)CF	O=C(O)[CH-]C=CC(=O)CF	268
CCc1cccc2ccc([O])cc12	CCc1cccc2ccc([O-])cc12	231
COC(=O)[C]1CCCC1N(C)C	COC(=O)[C-]1CCCC1N(C)C	159
[NH]c1cccnc1CO	[NH-]c1cccnc1CO	219
Nc1cccnc1C[O]	Nc1cccnc1C[O-]	247
COC(=O)[CH]NC(=O)c1cccc(C#N)c1	COC(=O)[CH-]NC(=O)c1cccc(C#N)c1	203
COC(=O)C[N]C(=O)c1cccc(C#N)c1	COC(=O)C[N-]C(=O)c1cccc(C#N)c1	345
CSC1=CC=C[N]1	CSc1ccc[n-]1	196